## Vibrations, calculated (isolated molecules, harmonic)

### O=CCC(=S)Cl, C3H3ClOS

Harmonic vibrations (cm^-1): 18, 58, 193, 322, 344, 472, 550, 631, 815, 905, 1029, 1080, 1206, 1263, 1285, 1407, 1460, 1787, 2947, 3067, 3148
Zero-point energy: 34.3 kcal/mol
Entropy at 298.15 K (vibrations below 60 cm^-1 counted as 60): 354.2 J/(mol K)
Rotational constants (GHz): 3.120, 1.609, 1.147

### NC(=O)[C@H]1SCC[C@@H]1B(O)O/C=C\c1cnc2cncnc2n1, C13H14BN5O3S

Harmonic vibrations (cm^-1): 27, 37, 42, 56, 73, 85, 98, 120, 140, 162, 194, 204, 225, 256, 263, 287, 293, 357, 385, 401, 407, 411, 425, 448, 472, 491, 501, 528, 570, 572, 594, 608, 627, 660, 687, 703, 730, 748, 773, 795, 811, 837, 842, 844, 871, 881, 935, 938, 950, 957, 964, 970, 988, 1008, 1017, 1037, 1075, 1100, 1115, 1116, 1142, 1152, 1175, 1183, 1218, 1231, 1258, 1272, 1287, 1298, 1311, 1317, 1337, 1360, 1365, 1373, 1396, 1411, 1416, 1423, 1469, 1482, 1485, 1497, 1499, 1580, 1603, 1605, 1635, 1676, 1717, 2977, 3062, 3063, 3095, 3114, 3129, 3166, 3172, 3176, 3192, 3204, 3465, 3570, 3719
Zero-point energy: 175.8 kcal/mol
Entropy at 298.15 K (vibrations below 60 cm^-1 counted as 60): 604.9 J/(mol K)
Rotational constants (GHz): 0.343, 0.206, 0.161

### COC(=N)CC(N)=O, C4H8N2O2

Harmonic vibrations (cm^-1): 36, 70, 115, 194, 233, 297, 318, 374, 435, 511, 560, 620, 672, 748, 862, 870, 908, 972, 1042, 1120, 1124, 1187, 1193, 1226, 1309, 1366, 1402, 1470, 1484, 1491, 1510, 1625, 1718, 1773, 3063, 3070, 3147, 3158, 3174, 3535, 3595, 3737
Zero-point energy: 81.9 kcal/mol
Entropy at 298.15 K (vibrations below 60 cm^-1 counted as 60): 386.1 J/(mol K)
Rotational constants (GHz): 4.035, 1.313, 1.086

### Nc1ccc(/C=C\C(=O)OCB(O)O)cc1, C10H12BNO4

Harmonic vibrations (cm^-1): 16, 24, 49, 68, 96, 120, 157, 191, 232, 257, 278, 294, 327, 376, 395, 408, 436, 446, 479, 510, 555, 566, 619, 651, 679, 699, 726, 757, 772, 776, 814, 827, 840, 852, 861, 896, 960, 962, 1003, 1016, 1017, 1033, 1046, 1090, 1113, 1152, 1199, 1215, 1232, 1284, 1289, 1322, 1330, 1364, 1373, 1424, 1458, 1466, 1473, 1490, 1558, 1616, 1647, 1662, 1677, 1729, 3051, 3131, 3142, 3168, 3174, 3186, 3198, 3256, 3579, 3687, 3714, 3849
Zero-point energy: 137.8 kcal/mol
Entropy at 298.15 K (vibrations below 60 cm^-1 counted as 60): 517.8 J/(mol K)
Rotational constants (GHz): 1.319, 0.203, 0.182

### OB(O)CO[SiH3], CH7BO3Si

Harmonic vibrations (cm^-1): 46, 88, 123, 157, 235, 363, 445, 478, 589, 675, 726, 728, 799, 850, 911, 962, 976, 995, 1024, 1070, 1109, 1254, 1300, 1421, 1472, 1484, 2242, 2247, 2289, 3008, 3050, 3802, 3862
Zero-point energy: 58.3 kcal/mol
Entropy at 298.15 K (vibrations below 60 cm^-1 counted as 60): 370.0 J/(mol K)
Rotational constants (GHz): 8.328, 1.237, 1.098

### CS(=O)(=O)c1csc(F)n1, C4H4FNO2S2

Harmonic vibrations (cm^-1): 50, 102, 140, 206, 262, 283, 302, 316, 372, 433, 496, 547, 563, 580, 663, 746, 774, 797, 858, 925, 979, 986, 1109, 1188, 1272, 1322, 1352, 1388, 1458, 1465, 1525, 1585, 3062, 3169, 3180, 3269
Zero-point energy: 53.9 kcal/mol
Entropy at 298.15 K (vibrations below 60 cm^-1 counted as 60): 403.7 J/(mol K)
Rotational constants (GHz): 2.178, 0.645, 0.558